A distorted molecule: computed positions (Å), relaxed positions (Å), forces (kcal/mol/Å, ±0.2) and work on the way back, half of force times distance (kcal/mol); atoms in the order of the SMILES, hydrogens last

CCC/C=C/COP(=O)(OC)OC:

atom	x (Å)	y (Å)	z (Å)	x0 (Å)	y0 (Å)	z0 (Å)	Fx (kcal/mol/Å)	Fy (kcal/mol/Å)	Fz (kcal/mol/Å)	work (kcal/mol)
C1	-2.284	-1.418	-1.260	-2.307	-1.477	-1.204	-14.9	-89.3	122.5	6.2
C2	-2.811	-0.723	0.015	-2.808	-0.744	0.033	-31.1	-15.1	-4.5	0.1
C3	-2.297	-1.405	1.330	-2.293	-1.348	1.345	18.6	149.4	12.6	4.4
C4	-0.807	-1.196	1.410	-0.800	-1.323	1.412	5.9	-118.6	-62.6	7.5
C5	-0.042	-0.416	2.116	-0.096	-0.431	2.110	-39.8	27.4	28.3	0.8
C6	1.403	-0.414	2.056	1.390	-0.363	2.031	-0.2	50.3	-15.6	1.5
O7	1.799	0.777	1.231	1.823	0.803	1.279	12.8	-5.6	55.8	1.4
P8	1.499	0.895	-0.271	1.531	0.850	-0.266	85.6	-77.8	-21.8	3.1
O9	1.495	-0.450	-0.913	1.501	-0.448	-0.936	-8.3	35.9	0.3	0.0
O10	0.266	1.748	-0.347	0.220	1.708	-0.361	-71.2	30.8	-42.9	1.3
C11	-0.403	1.796	-1.699	-0.386	1.867	-1.651	27.9	185.0	64.2	8.3
O12	2.693	1.854	-0.770	2.614	1.858	-0.804	-67.2	15.2	12.4	2.5
C13	3.968	1.391	-0.969	3.941	1.362	-1.019	10.0	-55.9	-47.3	1.9
H14	-1.232	-1.404	-1.269	-1.221	-1.426	-1.286	30.4	-2.7	-3.1	0.2
H15	-2.661	-1.057	-2.083	-2.730	-1.045	-2.111	-45.5	50.1	-101.1	3.3
H16	-2.672	-2.504	-1.176	-2.594	-2.530	-1.174	21.6	32.1	-8.7	0.4
H17	-3.974	-0.729	0.053	-3.899	-0.751	0.049	44.5	2.5	-5.8	1.7
H18	-2.458	0.308	-0.053	-2.495	0.302	-0.008	-5.5	1.9	12.6	0.4
H19	-2.690	-0.738	2.172	-2.706	-0.790	2.188	-0.1	-24.7	-19.5	0.5
H20	-2.633	-2.352	1.457	-2.652	-2.378	1.428	-15.6	-67.0	4.7	1.0
H21	-0.275	-2.017	0.761	-0.258	-2.030	0.794	-13.8	38.8	24.7	0.0
H22	-0.601	0.304	2.708	-0.599	0.321	2.708	12.4	6.7	7.6	0.1
H23	1.838	-0.256	3.035	1.852	-0.235	3.006	8.6	0.2	-4.2	0.1
H24	1.736	-1.267	1.541	1.791	-1.252	1.546	17.2	-25.5	-10.4	0.3
H25	0.229	2.560	-2.288	0.222	2.527	-2.266	-20.5	-38.9	11.5	0.8
H26	-1.377	2.325	-1.552	-1.359	2.315	-1.479	18.5	-17.6	4.2	0.4
H27	-0.509	0.912	-2.074	-0.497	0.901	-2.136	-7.2	-120.4	-51.7	2.2
H28	3.917	0.511	-1.695	3.910	0.454	-1.617	5.3	14.8	28.9	0.7
H29	4.447	1.120	-0.045	4.423	1.162	-0.063	8.0	-1.9	6.8	-0.2
H30	4.497	2.117	-1.539	4.480	2.142	-1.545	13.3	19.9	2.1	0.1

Sum of the work: 50.9 kcal/mol. Energy above the relaxed shape: 49.4 kcal/mol